Vibrations (calculated, isolated molecules, harmonic):

O=CCCCCCc1ccccc1, C12H16O

Harmonic vibrations (cm^-1): 26, 33, 57, 89, 117, 148, 158, 242, 254, 284, 351, 373, 413, 454, 498, 574, 629, 666, 696, 714, 757, 762, 792, 846, 863, 875, 919, 929, 935, 990, 999, 1006, 1018, 1034, 1050, 1082, 1099, 1110, 1118, 1170, 1183, 1188, 1202, 1236, 1242, 1297, 1326, 1336, 1341, 1364, 1374, 1388, 1389, 1411, 1423, 1454, 1486, 1488, 1490, 1499, 1503, 1534, 1632, 1654, 1779, 2926, 3017, 3020, 3026, 3041, 3044, 3055, 3065, 3073, 3088, 3098, 3162, 3179, 3187, 3195, 3205
Zero-point energy: 662.3 kJ/mol
Entropy at 298.15 K (vibrations below 60 cm^-1 counted as 60): 472.0 J/(mol K)
Rotational constants (GHz): 1.295, 0.483, 0.379

O=CCCCCS, C5H10OS

Harmonic vibrations (cm^-1): 61, 74, 121, 140, 188, 221, 259, 335, 385, 663, 708, 721, 749, 821, 876, 920, 957, 1036, 1079, 1102, 1122, 1180, 1232, 1274, 1304, 1338, 1348, 1389, 1406, 1423, 1455, 1480, 1487, 1504, 1781, 2704, 2925, 3021, 3038, 3044, 3057, 3058, 3079, 3095, 3116
Zero-point energy: 372.5 kJ/mol
Entropy at 298.15 K (vibrations below 60 cm^-1 counted as 60): 393.8 J/(mol K)
Rotational constants (GHz): 4.987, 0.803, 0.738